# Proton affinities, computed (isolated molecules, 298.15 K, ±2 kJ/mol)

## C=Cc1ccc(CN)cc1

{"ion_formed": "C=Cc1ccc(C[NH3+])cc1", "atom": "N", "proton_affinity_kj_per_mol": 926.9}

## C=Cc1ccc(N(C)C)cc1

{"ion_formed": "C=Cc1ccc([NH+](C)C)cc1", "atom": "N", "proton_affinity_kj_per_mol": 944.0}